**Conformers (computed, gas phase, atoms numbered as in the SMILES, hydrogens last, machine-learned potential, ±0.004 eV)**

**CC#C[C@@H](C=O)CCN**

conformer: shape | ΔE (eV)
1: C3-C4-C5-O6 -176°; C3-C4-C7-C8 -54°; C4-C7-C8-N9 -53°; C7-C8-N9-H19 -68° | 0.000
2: C3-C4-C5-O6 135°; C3-C4-C7-C8 68°; C4-C7-C8-N9 63°; C7-C8-N9-H19 72° | 0.030
3: C3-C4-C5-O6 -135°; C3-C4-C7-C8 54°; C4-C7-C8-N9 57°; C7-C8-N9-H19 166° | 0.074
4: C3-C4-C5-O6 134°; C3-C4-C7-C8 64°; C4-C7-C8-N9 180°; C7-C8-N9-H19 60° | 0.080
5: C3-C4-C5-O6 143°; C3-C4-C7-C8 -56°; C4-C7-C8-N9 -180°; C7-C8-N9-H19 59° | 0.088

**CNc1ccc(C)s1**

conformer: shape; ΔE (eV)
1: C1-N2-C3-C4 -12°; 0.000
2: C1-N2-C3-C4 160°; 0.038

17
CNc1ccc(C)s1 conformer 1, 0.000 eV
C 1.8943 0.8788 -2.2640
N 1.1535 -0.2993 -1.8572
C 0.4132 -0.1783 -0.6867
C 0.4439 0.8120 0.2533
C -0.4207 0.5342 1.3589
C -1.0982 -0.6391 1.2522
C -2.0973 -1.2334 2.1891
S -0.6628 -1.4538 -0.2169
H 2.3663 0.6814 -3.2222
H 1.2648 1.7708 -2.3500
H 2.6773 1.0821 -1.5352
H 0.6263 -0.7117 -2.6101
H 1.0497 1.6999 0.1676
H -0.5415 1.1974 2.2033
H -3.0828 -1.3133 1.7302
H -1.8009 -2.2290 2.5186
H -2.1851 -0.5986 3.0690

17
CNc1ccc(C)s1 conformer 2, 0.038 eV
C 2.2587 1.3605 -1.4092
N 1.5409 1.6271 -0.1761
C 0.5533 0.7268 0.2098
C 0.0192 0.5406 1.4541
C -1.0329 -0.4219 1.4545
C -1.2931 -0.9603 0.2318
C -2.3141 -1.9825 -0.1458
S -0.2287 -0.2878 -0.9585
H 3.0266 2.1187 -1.5360
H 2.7243 0.3701 -1.4329
H 1.5725 1.4371 -2.2515
H 2.1513 1.8484 0.5940
H 0.3550 1.0783 2.3278
H -1.5815 -0.7075 2.3404
H -3.0252 -1.5938 -0.8747
H -1.8566 -2.8761 -0.5703
H -2.8695 -2.2780 0.7424